# Proton affinities of O=CCC(=O)C(F)(F)F (computed, gas phase, 298.15 K, ±0.5 kcal/mol)

ion formed: atom; proton affinity (kcal/mol)
O=C(CC=[OH+])C(F)(F)F: O; 184.4